# Computed electron affinities of radicals (isolated molecules, 298.15 K, ±0.5 kcal/mol)

radical,anion,electron affinity (kcal/mol)
N#C[C]1COCO1,N#C[C-]1COCO1,35.2
N#C[CH]C1COCO1,N#C[CH-]C1COCO1,48.5
[NH]CC1COCO1,[NH-]CC1COCO1,24.3
[NH]c1ccc(C2COCO2)cc1,[NH-]c1ccc(C2COCO2)cc1,42.7
[O]C(=O)CC1COCO1,O=C([O-])CC1COCO1,86.3
O=C(O)[CH]C1COCO1,O=C(O)[CH-]C1COCO1,52.1
[O]B(O)C1COCO1,[O-]B(O)C1COCO1,75.7
[O]C1COCO1,[O-]C1COCO1,60.2